Electron affinities of radicals (calculated, isolated molecules, 298.15 K, from a machine-learned potential, ±2 kJ/mol):

| radical | anion | electron affinity (kJ/mol) |
| --- | --- | --- |
| O=C1[CH]C(S)CCN1[N+](=O)[O-] | O=C1[CH-]C(S)CCN1[N+](=O)[O-] | 253.5 |
| O=C1CC([S])CCN1[N+](=O)[O-] | O=C1CC([S-])CCN1[N+](=O)[O-] | 281.1 |